**Conformers, calculated (isolated molecules, atoms numbered as in the SMILES, hydrogens last, machine-learned potential, ±0.1 kcal/mol)**

**CO[C@@](O)(CC1CCC1)c1ccc(C)cc1**

| conformer | shape | energy above the lowest (kcal/mol) |
| --- | --- | --- |
| 1 | C1-O2-C3-O4 59°; O2-C3-O4-H20 65°; O2-C3-C5-C6 177°; C3-C5-C6-C7 177°; O2-C3-C10-C11 135° | 0.00 |
| 2 | C1-O2-C3-O4 -62°; O2-C3-O4-H20 -68°; O2-C3-C5-C6 57°; C3-C5-C6-C7 -177°; O2-C3-C10-C11 -13° | 0.22 |
| 3 | C1-O2-C3-O4 57°; O2-C3-O4-H20 65°; O2-C3-C5-C6 -61°; C3-C5-C6-C7 178°; O2-C3-C10-C11 -43° | 0.80 |
| 4 | C1-O2-C3-O4 52°; O2-C3-O4-H20 68°; O2-C3-C5-C6 63°; C3-C5-C6-C7 83°; O2-C3-C10-C11 158° | 0.87 |
| 5 | C1-O2-C3-O4 56°; O2-C3-O4-H20 -82°; O2-C3-C5-C6 176°; C3-C5-C6-C7 176°; O2-C3-C10-C11 148° | 1.49 |

**CO[C@@](O)(CC1CCC1)c1ccc(F)cc1**

| conformer | shape | energy above the lowest (kcal/mol) |
| --- | --- | --- |
| 1 | C1-O2-C3-O4 57°; O2-C3-O4-H20 69°; O2-C3-C5-C6 -61°; C3-C5-C6-C7 -75°; O2-C3-C10-C11 138° | 0.00 |
| 2 | C1-O2-C3-O4 51°; O2-C3-O4-H20 69°; O2-C3-C5-C6 64°; C3-C5-C6-C7 -174°; O2-C3-C10-C11 157° | 0.73 |
| 3 | C1-O2-C3-O4 -64°; O2-C3-O4-H20 -59°; O2-C3-C5-C6 172°; C3-C5-C6-C7 176°; O2-C3-C10-C11 -38° | 1.13 |
| 4 | C1-O2-C3-O4 53°; O2-C3-O4-H20 68°; O2-C3-C5-C6 64°; C3-C5-C6-C7 -174°; O2-C3-C10-C11 153° | 1.52 |
| 5 | C1-O2-C3-O4 56°; O2-C3-O4-H20 67°; O2-C3-C5-C6 -63°; C3-C5-C6-C7 176°; O2-C3-C10-C11 -43° | 1.60 |

**CO[C@@](O)(CC1CCC1)c1ccc([N+](=O)[O-])cc1**

| conformer | shape | energy above the lowest (kcal/mol) |
| --- | --- | --- |
| 1 | C1-O2-C3-O4 59°; O2-C3-O4-H22 64°; O2-C3-C5-C6 177°; C3-C5-C6-C7 -82°; O2-C3-C10-C11 135° | 0.00 |
| 2 | C1-O2-C3-O4 58°; O2-C3-O4-H22 67°; O2-C3-C5-C6 178°; C3-C5-C6-C7 176°; O2-C3-C10-C11 -45° | 0.34 |
| 3 | C1-O2-C3-O4 56°; O2-C3-O4-H22 70°; O2-C3-C5-C6 -61°; C3-C5-C6-C7 -179°; O2-C3-C10-C11 139° | 0.36 |
| 4 | C1-O2-C3-O4 -63°; O2-C3-O4-H22 -63°; O2-C3-C5-C6 57°; C3-C5-C6-C7 -177°; O2-C3-C10-C11 167° | 0.56 |
| 5 | C1-O2-C3-O4 51°; O2-C3-O4-H22 68°; O2-C3-C5-C6 63°; C3-C5-C6-C7 84°; O2-C3-C10-C11 -27° | 1.13 |

**CO[C@@](O)(CC1CCC1)c1cccs1**

| conformer | shape | energy above the lowest (kcal/mol) |
| --- | --- | --- |
| 1 | C1-O2-C3-O4 59°; O2-C3-O4-H18 67°; O2-C3-C5-C6 177°; C3-C5-C6-C7 177°; O2-C3-C10-C11 131° | 0.00 |
| 2 | C1-O2-C3-O4 -63°; O2-C3-O4-H18 -67°; O2-C3-C5-C6 56°; C3-C5-C6-C7 -177°; O2-C3-C10-C11 -12° | 0.29 |
| 3 | C1-O2-C3-O4 -57°; O2-C3-O4-H18 -67°; O2-C3-C5-C6 63°; C3-C5-C6-C7 -179°; O2-C3-C10-C11 165° | 0.75 |
| 4 | C1-O2-C3-O4 51°; O2-C3-O4-H18 72°; O2-C3-C5-C6 63°; C3-C5-C6-C7 -174°; O2-C3-C10-C11 149° | 1.02 |
| 5 | C1-O2-C3-O4 59°; O2-C3-O4-H18 64°; O2-C3-C5-C6 174°; C3-C5-C6-C7 178°; O2-C3-C10-C11 131° | 1.71 |

**CO[C@@](O)(C[C@@H]1CO1)B(O)O**

| conformer | shape | energy above the lowest (kcal/mol) |
| --- | --- | --- |
| 1 | C1-O2-C3-O4 63°; O2-C3-O4-H15 -101°; O2-C3-C5-C6 43°; C3-C5-C6-C7 139°; O2-C3-B9-O10 100°; hydrogen bond O4-H···O10 2.12 Å; hydrogen bond O11-H···O8 1.76 Å | 0.00 |
| 2 | C1-O2-C3-O4 50°; O2-C3-O4-H15 69°; O2-C3-C5-C6 57°; C3-C5-C6-C7 143°; O2-C3-B9-O10 164° | 5.17 |
| 3 | C1-O2-C3-O4 -59°; O2-C3-O4-H15 92°; O2-C3-C5-C6 50°; C3-C5-C6-C7 133°; O2-C3-B9-O10 5°; hydrogen bond O10-H···O2 2.12 Å | 5.49 |
| 4 | C1-O2-C3-O4 60°; O2-C3-O4-H15 61°; O2-C3-C5-C6 64°; C3-C5-C6-C7 144°; O2-C3-B9-O10 170° | 8.73 |

**CO[C@@](O)(C[C@@H]1CO1)[C@@H]1CO1**

| conformer | shape | energy above the lowest (kcal/mol) |
| --- | --- | --- |
| 1 | C1-O2-C3-O4 57°; O2-C3-O4-H15 -91°; O2-C3-C5-C6 -59°; C3-C5-C6-C7 -90°; O2-C3-C9-C10 165°; hydrogen bond O4-H···O11 2.06 Å | 0.00 |
| 2 | C1-O2-C3-O4 -60°; O2-C3-O4-H15 -72°; O2-C3-C5-C6 176°; C3-C5-C6-C7 -97°; O2-C3-C9-C10 154°; hydrogen bond O4-H···O11 2.14 Å | 0.20 |
| 3 | C1-O2-C3-O4 58°; O2-C3-O4-H15 -88°; O2-C3-C5-C6 -178°; C3-C5-C6-C7 -98°; O2-C3-C9-C10 162°; hydrogen bond O4-H···O11 2.09 Å | 0.40 |
| 4 | C1-O2-C3-O4 -53°; O2-C3-O4-H15 -76°; O2-C3-C5-C6 59°; C3-C5-C6-C7 -96°; O2-C3-C9-C10 160°; hydrogen bond O4-H···O11 2.08 Å | 0.87 |
| 5 | C1-O2-C3-O4 58°; O2-C3-O4-H15 105°; O2-C3-C5-C6 -170°; C3-C5-C6-C7 139°; O2-C3-C9-C10 154°; hydrogen bond O4-H···O8 2.09 Å | 1.77 |